Calculated enthalpies of isomers (isolated molecules, 298.15 K, from a machine-learned potential, ±0.011 eV):

C9H8N2O

| isomer | enthalpy above the lowest of these (eV) |
| --- | --- |
| C=C/C=C(/CC#N)C(=O)CC#N | 0.117 |
| C=C/C=C(\CC#N)C(=O)CC#N | 0.000 |

C11H12F3NO

| isomer | enthalpy above the lowest of these (eV) |
| --- | --- |
| Nc1ccc([C@H]2CC[C@H]2OC(F)(F)F)cc1 | 0.091 |
| Nc1ccc([C@H]2CC[C@@H]2OC(F)(F)F)cc1 | 0.000 |

C6H8FNSi

| isomer | enthalpy above the lowest of these (eV) |
| --- | --- |
| FCc1cccnc1[SiH3] | 0.094 |
| FC[SiH2]c1ccncc1 | 0.000 |